## Calculated geometry and vibrations of CC(C)(C)c1cc2ccc(CO)cc2o1, C13H16O2 (gas phase, Å, at the energy minimum)

31
CC(C)(C)c1cc2ccc(CO)cc2o1 C13H16O2
C -1.379 2.425 -1.965
C -0.036 2.389 -1.229
C 1.083 2.796 -2.182
C -0.078 3.355 -0.041
C 0.216 1.003 -0.730
C 1.192 0.093 -0.968
C 0.869 -1.069 -0.181
C 1.442 -2.326 0.037
C 0.808 -3.199 0.905
C -0.385 -2.849 1.566
C -1.027 -3.834 2.505
O -0.142 -4.283 3.522
C -0.960 -1.600 1.363
C -0.313 -0.746 0.485
O -0.717 0.513 0.156
H -1.580 3.438 -2.318
H -1.366 1.756 -2.826
H -2.191 2.122 -1.307
H 2.050 2.790 -1.678
H 1.135 2.125 -3.040
H 0.898 3.804 -2.550
H -0.269 4.368 -0.396
H 0.872 3.351 0.494
H -0.867 3.079 0.656
H 2.036 0.228 -1.621
H 2.358 -2.613 -0.460
H 1.233 -4.174 1.096
H -1.323 -4.735 1.969
H -1.928 -3.391 2.938
H 0.241 -3.507 3.937
H -1.872 -1.309 1.864

Harmonic vibrations (cm^-1): 28, 43, 69, 119, 138, 208, 229, 240, 254, 275, 283, 289, 307, 327, 351, 379, 409, 423, 461, 512, 535, 578, 640, 671, 706, 761, 776, 810, 816, 843, 863, 881, 942, 950, 960, 968, 970, 972, 989, 1051, 1054, 1067, 1118, 1140, 1166, 1201, 1209, 1247, 1249, 1266, 1301, 1319, 1340, 1356, 1389, 1398, 1402, 1422, 1428, 1470, 1485, 1495, 1496, 1508, 1509, 1516, 1527, 1529, 1622, 1641, 1670, 3023, 3033, 3033, 3037, 3094, 3109, 3111, 3115, 3116, 3124, 3127, 3184, 3195, 3200, 3263, 3835
Zero-point energy: 164.6 kcal/mol
Entropy at 298.15 K (vibrations below 60 cm^-1 counted as 60): 494.7 J/(mol K)
Rotational constants (GHz): 1.747, 0.282, 0.261